Enthalpies of homolysis (computed, gas phase, 298.15 K, from a machine-learned potential, ±2 kJ/mol)

**CC(=O)c1cccc(CCF)c1**

bond: radicals formed, enthalpy of homolysis (kJ/mol)
C-C: [CH2]c1cccc(C(C)=O)c1 + [CH2]F, 335
C-C: [CH3] + O=[C]c1cccc(CCF)c1, 355
C-H: CC(=O)c1cccc([CH]CF)c1 + [H], 375
C-H: [CH2]C(=O)c1cccc(CCF)c1 + [H], 404
C-C: C[C]=O + FCCc1c[c]ccc1, 409
C-H: CC(=O)c1cccc(C[CH]F)c1 + [H], 417
C-C: CC(=O)c1c[c]ccc1 + [CH2]CF, 434
C-H: CC(=O)c1[c]c(CCF)ccc1 + [H], 468
C-H: CC(=O)c1[c]ccc(CCF)c1 + [H], 469
C-H: CC(=O)c1cc[c]c(CCF)c1 + [H], 471
C-H: CC(=O)c1c[c]cc(CCF)c1 + [H], 472
C-F: [CH2]Cc1cccc(C(C)=O)c1 + [F], 473

**CC(=O)c1cccc(CCN(C)C)c1**

C-C: [CH2]c1cccc(C(C)=O)c1 + [CH2]N(C)C, 290
C-N: C[N]CCc1cccc(C(C)=O)c1 + [CH3], 324
C-N: [CH2]Cc1cccc(C(C)=O)c1 + C[N]C, 333
C-C: [CH3] + CN(C)CCc1cccc([C]=O)c1, 355
C-H: CC(=O)c1cccc([CH]CN(C)C)c1 + [H], 366
C-H: CC(=O)c1cccc(C[CH]N(C)C)c1 + [H], 382
C-H: [CH2]N(C)CCc1cccc(C(C)=O)c1 + [H], 388
C-H: [CH2]C(=O)c1cccc(CCN(C)C)c1 + [H], 404
C-C: C[C]=O + CN(C)CCc1c[c]ccc1, 409
C-C: CC(=O)c1c[c]ccc1 + [CH2]CN(C)C, 430
C-H: CC(=O)c1[c]c(CCN(C)C)ccc1 + [H], 465
C-H: CC(=O)c1[c]ccc(CCN(C)C)c1 + [H], 469
C-H: CC(=O)c1cc[c]c(CCN(C)C)c1 + [H], 471
C-H: CC(=O)c1c[c]cc(CCN(C)C)c1 + [H], 471

**CC(=O)c1cccc(CCN)c1**

C-C: [CH2]c1cccc(C(C)=O)c1 + [CH2]N, 298
C-C: [CH3] + NCCc1cccc([C]=O)c1, 355
C-N: [CH2]Cc1cccc(C(C)=O)c1 + [NH2], 363
C-H: CC(=O)c1cccc([CH]CN)c1 + [H], 375
C-H: CC(=O)c1cccc(C[CH]N)c1 + [H], 386
C-H: [CH2]C(=O)c1cccc(CCN)c1 + [H], 404
C-C: C[C]=O + NCCc1c[c]ccc1, 409
N-H: CC(=O)c1cccc(CC[NH])c1 + [H], 419
C-C: CC(=O)c1c[c]ccc1 + [CH2]CN, 436
C-H: CC(=O)c1[c]c(CCN)ccc1 + [H], 467
C-H: CC(=O)c1[c]ccc(CCN)c1 + [H], 469
C-H: CC(=O)c1c[c]cc(CCN)c1 + [H], 471
C-H: CC(=O)c1cc[c]c(CCN)c1 + [H], 471